Computed electron affinities of radicals (isolated molecules, 298.15 K, from a machine-learned potential, ±0.02 eV)

radical,anion,electron affinity (eV)
NCCO[CH]C=O,NCCO[CH-]C=O,1.745
COC(=O)N1CCC[CH]C1=O,COC(=O)N1CCC[CH-]C1=O,1.857
CS[CH]C(=O)Cc1cccs1,CS[CH-]C(=O)Cc1cccs1,2.047
CSCC(=O)[CH]c1cccs1,CSCC(=O)[CH-]c1cccs1,2.142
[O]CCC=C=O,O=C=CCC[O-],2.219
O=C(O)[CH]NS(=O)(=O)Cc1ccccc1,O=C(O)[CH-]NS(=O)(=O)Cc1ccccc1,2.285
CC(C)CC(=O)C=C[CH]C(=O)O,CC(C)CC(=O)C=C[CH-]C(=O)O,2.669
O=C(O)CNS(=O)(=O)[CH]c1ccccc1,O=C(O)CNS(=O)(=O)[CH-]c1ccccc1,2.776
[O]C(C=CC=O)C1CO1,O=CC=CC([O-])C1CO1,2.933
CC(C)CC(=O)C=CCC([O])=O,CC(C)CC(=O)C=CCC(=O)[O-],3.883
O=C(O)C[N]S(=O)(=O)Cc1ccccc1,O=C(O)C[N-]S(=O)(=O)Cc1ccccc1,3.900
[O]C(=O)CNS(=O)(=O)Cc1ccccc1,O=C([O-])CNS(=O)(=O)Cc1ccccc1,4.336
CN(c1nnno1)C([O])(F)OC(F)(F)C(=O)O,CN(c1nnno1)C([O-])(F)OC(F)(F)C(=O)O,5.219